Bonds broken and formed (calculated, isolated molecules, 298.15 K, bond dissociation enthalpies in kcal/mol, ±0.6 kcal/mol)

CC(=O)Nc1cncc(C(F)(F)F)c1 + Br → CC(=O)Nc1cncc(Br)c1 + FC(F)F
Broken: C-C in CC(=O)Nc1cncc(C(F)(F)F)c1 109.3, Br-H in Br 87.2
Formed: C-Br in CC(=O)Nc1cncc(Br)c1 81.5, C-H in FC(F)F 106.6
ΔH = 196.5 - 188.1 = 8.4 kcal/mol